Tautomeric equilibria, computed (isolated molecules, 298.15 K, ±0.018 eV)

tautomer A	tautomer B	ΔH (A to B) (eV)	ΔG (A to B) (eV)	B at equilibrium (%)
CCC1C=C(O)N(F)C1	CCC1CC(=O)N(F)C1	-0.689	-0.682	>99
CCC1C=C(O)N(O)C1	CCC1CC(=O)N(O)C1	-0.959	-0.964	>99
CCC1C=C(O)NC1	CCC1CNC(=O)C1	-1.161	-1.165	>99
CCC1CN=C(O)C1	CCC1CNC(=O)C1	-0.505	-0.508	>99
CCN1CC(C)C=C1O	CCN1CC(C)CC1=O	-1.220	-1.232	>99